# Geometry (calculated, gas phase, Å, at the energy minimum)

57
C17H34N4OS
H 0.9086 -0.3897 4.2023
H -0.8976 2.5042 5.7722
H -0.0297 -2.3839 -5.1494
H 0.1172 2.3236 -1.9578
H 1.3421 -2.1888 -4.0241
H -2.7005 -3.3316 0.2943
N 1.7462 -0.3659 -2.5016
H 1.8256 2.1797 2.8861
H 0.1332 -1.9962 -0.9927
C 2.3463 0.4862 -3.5309
H 0.4119 -3.6930 -4.0340
H -0.9702 0.6217 -0.6872
C 1.8377 1.8969 -3.2355
H -1.0513 -3.7032 -0.2698
H 2.5369 0.6643 2.3915
H -0.3098 1.7854 -3.5795
C -1.4352 -1.6267 0.2378
H 2.0003 0.1544 -4.5139
H -0.2144 2.8878 4.2141
C -1.7819 1.4932 2.9465
S 1.2440 0.8791 0.2099
H 0.1123 -0.1859 2.0173
N -0.2895 -1.2876 -0.4097
N -0.5249 -2.0755 -3.1058
H 0.7924 0.8683 6.2358
C 0.4010 1.6490 -2.7629
C -0.4039 2.0626 4.9020
H -2.4457 2.3686 3.0171
H -1.3646 -3.3743 1.4408
C 1.5125 0.5156 4.2547
C -0.0377 0.0716 -0.8171
C 0.3855 0.1619 -2.2933
H -1.1826 1.8823 0.9668
H 2.4254 2.3288 -2.4246
N -1.2510 1.0797 4.2363
H 3.4303 0.3930 -3.5112
C -1.6447 -3.1089 0.4223
C -0.6868 1.8288 1.9363
H -0.2688 2.8225 2.1147
C 1.6434 1.1013 2.8406
H -0.4730 -0.2884 -4.2204
H -2.3654 0.6645 2.5492
C -0.6094 -0.6168 -3.1801
O -2.2240 -0.8014 0.6766
H -2.4833 -2.3225 -2.4065
H 2.5065 0.2137 4.5903
C 0.4747 0.8327 1.8692
C -1.8479 -2.6694 -3.2211
C 0.3488 -2.6106 -4.1401
H -2.3397 -2.4196 -4.1732
H -1.7654 -3.7539 -3.1579
C 0.9272 1.4431 5.3163
H 2.2763 -0.2540 -1.6440
H -1.6153 -0.3031 -2.8888
H 1.8933 2.5659 -4.0929
H 1.6359 2.2435 5.5479
H -2.0015 0.7767 4.8374
SMILES: CC(=O)N[C@@H](S[C@H]1CCCCNCC1)[C@@]1(CN(C)C)CCCN1

57
C17H34N4OS
C 0.4869 -4.7010 0.8577
H -3.1311 -1.3560 -2.2147
H 1.0664 -5.2656 1.6026
H -2.7285 1.3707 1.1013
C -0.7130 4.8950 -0.2989
H -1.4787 -4.0943 2.4402
C 0.4805 3.9757 -0.0352
H 1.2546 -2.8295 -1.3000
H 2.2230 -3.1793 1.7352
C 1.6923 -1.6582 0.3277
N -0.5645 -1.4034 -0.6315
H -2.0714 0.6850 -0.3680
H 1.2989 4.2967 -0.6839
H 4.5842 -0.6400 -0.8809
H -2.3004 -2.8556 -1.7712
C -2.0746 1.5817 0.2510
C -0.5917 -3.4813 2.5961
H 0.8693 0.0349 -0.7516
H -2.0700 -2.1335 -3.3832
H -1.5640 4.2762 1.5819
H 1.0872 -4.6282 -0.0451
H -0.8811 -2.2215 -0.1269
H 0.0102 -3.9466 3.3902
C 2.7897 -1.5391 -1.7612
N 2.0735 -2.4450 -0.8458
C 0.3133 2.4656 -0.2257
S 0.0242 0.2486 1.4718
H -0.6808 2.4174 1.6741
C 2.9777 -0.8675 0.5766
C 3.5025 -0.5397 -0.8306
C -1.9118 4.7158 0.6374
H -0.4249 -5.2561 0.6397
C 0.5235 -0.6869 -0.0136
H 0.8234 4.1477 0.9903
H 3.4878 -2.1140 -2.3670
H -0.9053 -2.4924 2.9253
N 0.1454 -3.3694 1.3446
H -3.6036 2.3144 -1.0349
H 1.1997 -1.8995 2.3853
H -1.0527 4.8043 -1.3323
H 2.8010 0.0150 1.1872
C -2.6753 2.6960 -0.6063
H 1.3057 2.0307 -0.0908
H 3.2593 0.4836 -1.1132
H 2.1085 -1.0127 -2.4359
H -0.3498 5.9184 -0.1921
H -2.3196 5.6950 0.8892
O -0.6509 -0.1170 -2.4962
C -0.6482 1.8024 0.7730
H 0.0105 2.2258 -1.2472
C -1.0640 -1.0671 -1.8442
C 1.3513 -2.5478 1.5204
H -3.7450 3.8361 0.6905
H -2.0198 2.8867 -1.4560
C -2.2082 -1.9242 -2.3261
H 3.6799 -1.5141 1.1031
N -3.0017 3.9673 0.0177
SMILES: CC(=O)N[C@@H](S[C@H]1CCCCNCC1)[C@]1(CN(C)C)CCCN1

28
C11H11N3O2S
C -2.1422 -1.3385 0.8411
N -1.7636 -0.4928 3.0157
C 1.4843 -0.6736 -1.8239
C 1.0871 -1.2276 -0.6049
O 0.8274 -0.3318 2.8310
C 0.7221 0.9787 0.2643
O 1.9096 1.2997 -3.1306
N -3.0719 -0.4178 3.2330
S 2.0558 -1.7063 -3.1502
C -1.2860 -0.9373 1.8567
C 1.5121 0.7129 -1.9787
H 0.9152 -1.7326 -3.8545
C 0.6993 -0.4075 0.4406
H -4.2518 -1.5317 0.4318
H 0.5005 -2.0571 1.7602
H -1.7767 -1.6869 -0.1138
C 0.2281 -0.9935 1.7489
H 1.1014 -2.3039 -0.4888
H 0.1351 -0.1997 3.4944
H 0.4401 1.6158 1.0928
H 2.1847 3.3644 -1.3757
H 2.2149 0.5963 -3.7216
C -3.4823 -1.2469 1.1345
C 1.1250 1.5581 -0.9277
C 1.1747 3.0433 -1.1233
N -3.9316 -0.7908 2.3151
H 0.8581 3.5584 -0.2195
H 0.5304 3.3486 -1.9471
SMILES: Cc1cc([C@@H](O)c2ccnnn2)cc(S)c1O